Reaction thermochemistry, computed (gas phase, 298.15 K, machine-learned potential, ±0.6 kcal/mol):

| reaction | ΔH (kcal/mol) | ΔG (kcal/mol) |
| --- | --- | --- |
| N#Cc1nnn[nH]1 + methane (C) -> hydrogen cyanide (C#N) + Cc1nnn[nH]1 | -3.2 | -4.2 |
| N#Cc1nnn[nH]1 + water (O) -> NC(=O)c1nnn[nH]1 | -29.1 | -17.8 |
| N#Cc1nnncc1F + methane (C) -> hydrogen cyanide (C#N) + Cc1nnncc1F | -3.5 | -4.4 |
| N#Cc1nnncc1F + chlorine (ClCl) -> N#Cc1nnnc(Cl)c1F + hydrogen chloride (Cl) | -26.2 | -25.7 |
| N#Cc1nnncc1F + water (O) -> NC(=O)c1nnncc1F | -25.1 | -13.7 |
| N#Cc1nnncc1F + nitric acid (O[N+](=O)[O-]) -> N#Cc1nnnc([N+](=O)[O-])c1F + water (O) | -15.6 | -14.5 |
| N#Cc1nnncc1N + water (O) -> NC(=O)c1nnncc1N | -29.6 | -17.9 |
| N#Cc1nnncc1N + nitric acid (O[N+](=O)[O-]) -> N#Cc1nnnc([N+](=O)[O-])c1N + water (O) | -24.8 | -23.0 |
| N#Cc1nnncc1N + chlorine (ClCl) -> N#Cc1nnnc(Cl)c1N + hydrogen chloride (Cl) | -30.2 | -29.8 |
| N#Cc1nnncc1N + methane (C) -> hydrogen cyanide (C#N) + Cc1nnncc1N | 2.4 | 2.2 |
| N#Cc1nnno1 + water (O) -> NC(=O)c1nnno1 | -27.0 | -16.0 |
| N#Cc1nnno1 + methane (C) -> hydrogen cyanide (C#N) + Cc1nnno1 | -9.0 | -9.7 |
| N#Cc1nnns1 + methane (C) -> hydrogen cyanide (C#N) + Cc1nnns1 | -3.4 | -4.5 |
| N#Cc1nnns1 + water (O) -> NC(=O)c1nnns1 | -27.4 | -16.2 |
| N#Cc1nnsn1 + water (O) -> NC(=O)c1nnsn1 | -24.1 | -13.0 |